Calculated geometry (isolated molecules, Å, at the energy minimum):

C=C(C)/C=C\C=C/Cc1ccccc1, C14H16

Rotational constants (GHz): 1.947, 0.243, 0.231

30
C14H16
H 3.260 -0.830 1.083
C 1.606 -0.375 -0.065
H 0.498 -1.512 -1.562
C -0.476 1.756 -0.840
C 0.562 -0.561 -1.058
C -3.874 2.236 1.773
H -0.564 2.461 -1.669
H -3.067 0.562 2.850
H 1.203 -3.435 -0.945
C -2.945 1.226 2.005
H 2.208 -2.676 -2.174
C -0.354 0.367 -1.391
C -1.682 1.915 0.060
C 4.087 -3.100 0.367
C 2.998 -2.530 -0.179
H -2.495 3.581 -1.015
H -4.429 3.865 0.491
C 2.233 -3.253 -1.250
H -1.146 0.271 1.330
H 4.430 -4.074 0.050
H 4.652 -2.597 1.140
H -4.718 2.362 2.436
H -1.104 0.092 -2.124
C 2.609 -1.205 0.300
H 1.577 0.566 0.471
C -1.860 1.065 1.152
H 0.423 2.035 -0.290
H 2.701 -4.212 -1.459
C -2.620 2.918 -0.168
C -3.711 3.080 0.682

NC(=O)CC(=O)C(=O)CC(=O)O, C6H7NO5

Rotational constants (GHz): 1.679, 0.595, 0.546

19
C6H7NO5
H -1.138 0.745 2.402
C -1.022 -0.223 0.510
H 0.871 -1.115 -3.694
H -0.452 1.860 -2.238
O -1.475 -1.171 -0.093
C 0.325 -0.118 -2.217
C -0.703 1.051 -0.285
O 1.206 -0.547 -1.511
H 1.414 -0.634 0.503
O 0.950 -0.201 3.616
N 1.606 -0.577 1.490
C 0.681 -0.315 2.439
H -1.321 -1.021 2.442
C -0.696 0.899 -1.789
H -1.676 0.584 -2.144
O -0.523 2.102 0.278
H 2.559 -0.644 1.798
O 0.171 -0.479 -3.493
C -0.778 -0.195 1.987

CC(=O)N[C@H](O)Nc1nnsn1, C4H7N5O2S

Rotational constants (GHz): 1.744, 0.452, 0.401

19
C4H7N5O2S
N 0.667 -0.833 1.155
C -1.662 0.364 -2.322
O -0.463 -1.639 -1.829
H 1.003 -1.721 1.489
C -0.558 -0.426 -1.677
H 1.202 -1.904 -1.169
N 0.175 1.396 1.751
N -0.208 2.110 2.765
H -2.602 0.079 -1.854
N 0.037 -0.250 3.359
N 0.332 0.282 -0.935
H 0.117 1.236 -0.700
C 0.304 0.069 2.103
H 2.064 0.378 0.157
H -1.715 0.093 -3.373
C 1.305 -0.368 -0.079
H -1.526 1.438 -2.226
S -0.385 1.136 4.076
O 1.914 -1.438 -0.690